Tautomeric equilibria, calculated (isolated molecules, 298.15 K, from a machine-learned potential, ±0.5 kcal/mol)

tautomer A	tautomer B	ΔH (A to B) (kcal/mol)	ΔG (A to B) (kcal/mol)	B at equilibrium (%)
C=C(O)OC(NCl)C(=O)O	CC(=O)OC(NCl)C(=O)O	-27.9	-28.6	>99
C=C(O)OC(NCl)=C(O)O	CC(=O)OC(NCl)C(=O)O	-44.9	-45.5	>99
CC(=O)OC(NCl)=C(O)O	CC(=O)OC(NCl)C(=O)O	-20.5	-20.9	>99